Conformers (computed, gas phase, atoms numbered as in the SMILES, hydrogens last, ±0.4 kJ/mol):

**C1CCO[C@H]2CCCCN[C@H]2CC1**

| conformer | shape | energy above the lowest (kJ/mol) |
| --- | --- | --- |
| 1 | differs in other angles | 0.00 |
| 2 | differs in other angles | 3.97 |
| 3 | differs in other angles | 5.23 |
| 4 | differs in other angles | 13.64 |
| 5 | differs in other angles | 29.55 |

**C1CCO[C@H]2CCCCN[C@@H]2CC1**

| conformer | shape | energy above the lowest (kJ/mol) |
| --- | --- | --- |
| 1 | differs in other angles | 0.00 |
| 2 | differs in other angles | 8.54 |
| 3 | differs in other angles | 12.53 |
| 4 | differs in other angles | 20.21 |
| 5 | differs in other angles | 21.37 |

**C1CCO[C@H]2CCO[C@@H]2CC1**

| conformer | shape | energy above the lowest (kJ/mol) |
| --- | --- | --- |
| 1 | differs in other angles | 0.00 |
| 2 | differs in other angles | 3.90 |
| 3 | differs in other angles | 5.96 |
| 4 | differs in other angles | 16.22 |

**C1CCO[C@H]2CNC[C@@H]2CC1**

| conformer | shape | energy above the lowest (kJ/mol) |
| --- | --- | --- |
| 1 | differs in other angles | 0.00 |
| 2 | differs in other angles | 5.90 |
| 3 | differs in other angles | 8.74 |
| 4 | differs in other angles | 9.33 |
| 5 | differs in other angles | 20.95 |

**C1CCO[C@H]2CNCO[C@H]2CC1**

| conformer | shape | energy above the lowest (kJ/mol) |
| --- | --- | --- |
| 1 | O4 on C5 axial; C11 on C10 equatorial | 0.00 |
| 2 | O4 on C5 equatorial; C11 on C10 axial | 4.95 |
| 3 | O4 on C5 equatorial; C11 on C10 axial | 12.95 |
| 4 | differs in other angles | 13.56 |
| 5 | differs in other angles | 19.15 |

**C1CCO[C@H]2CNCO[C@@H]2CC1**

| conformer | shape | energy above the lowest (kJ/mol) |
| --- | --- | --- |
| 1 | O4 on C5 equatorial; C11 on C10 equatorial | 0.00 |
| 2 | O4 on C5 equatorial; C11 on C10 equatorial | 13.84 |
| 3 | differs in other angles | 21.46 |